**Isomers of C11H21NO3S, computed (gas phase, 298.15 K, from a machine-learned potential, ±0.011 eV)**

isomer: ΔH relative to the lowest isomer listed (eV)
CC[C@@H]1C[C@@H]2CCCO[C@@H]2[C@@H](S(N)(=O)=O)C1: 0.401
CC[C@@H]1C[C@@H]2CCCO[C@H]2[C@@H](S(N)(=O)=O)C1: 0.096
CC[C@@H]1C[C@@H]2CCCO[C@H]2[C@H](S(N)(=O)=O)C1: 0.000
CC[C@@H]1C[C@@H]2CCCO[C@@H]2[C@H](S(N)(=O)=O)C1: 0.062